# Electron affinities of radicals (calculated, gas phase, 298.15 K, ±2 kJ/mol)

radical,anion,electron affinity (kJ/mol)
COC1CC(C[NH])CO1,COC1CC(C[NH-])CO1,95
[C]#CC1CCCCC1N,[C-]#CC1CCCCC1N,300
C#CC1CCCCC1[NH],C#CC1CCCCC1[NH-],105
[O]N=CC1CCNC1,[O-]N=CC1CCNC1,155
CSCOC(=O)[CH]Cl,CSCOC(=O)[CH-]Cl,214